Geometry (calculated, isolated molecules, Å, at the energy minimum)

17
C6H9NO
H 1.2615 0.2655 -1.0027
H -1.8131 0.0934 -1.1366
C -0.8516 0.3145 -0.6840
C 0.3632 -0.1595 -1.4480
C -0.7962 0.9129 0.4799
N -0.4829 2.8857 1.8469
H 0.6842 -1.7841 0.7286
C 1.0531 -2.2775 -0.1704
C 0.4100 -1.6774 -1.3916
H 0.2899 0.1349 -2.4935
C -0.6801 1.5083 1.6438
H -0.9671 3.2329 2.6592
H -0.7142 3.4397 1.0371
H -0.6698 0.9127 2.5479
H 2.1293 -2.1041 -0.2160
O -0.0744 -2.3535 -2.2714
H 0.8580 -3.3441 -0.1291

Structure: CC(=O)CC=C=CN

27
C12H11NO3
C 1.0677 -0.0798 -4.5337
H 2.0008 -0.3332 -5.0381
C 1.2140 -0.3419 -3.0586
C 0.0606 0.4465 1.6817
H 3.0681 0.7195 -2.9155
H 0.2602 -0.6806 -4.9389
N -3.6678 -1.0037 3.0542
H 1.6825 1.5562 -2.2472
O -4.2449 -1.8296 2.3619
C 1.3524 0.9788 1.2230
O -4.0943 -0.5636 4.1127
C -1.8546 -0.9998 1.3918
C -0.6347 -0.5214 0.9453
O 0.6030 -1.2198 -2.4937
C 2.5025 0.0662 -0.9429
H -2.1500 0.8096 4.2512
H -2.4071 -1.7413 0.8370
C -0.4904 0.9241 2.8729
H 1.8020 1.7684 1.8140
H 0.0420 1.6726 3.4440
C 2.1690 0.5803 -2.3115
H 0.8802 0.9783 -4.7161
H 3.1720 -0.7839 -0.8740
C -2.3735 -0.5038 2.5811
C 1.9686 0.5423 0.1484
H -0.2169 -0.8922 0.0176
C -1.7112 0.4518 3.3335

Structure: CC(=O)CC=C=Cc1ccc([N+](=O)[O-])cc1

14
C5H6BrNO
Br 1.4816 -2.0930 3.6505
H -0.1775 -1.1455 -0.4594
H 0.7591 -0.1766 -2.3226
C -0.0999 -0.4990 0.4022
H -0.9961 0.0090 -2.3051
O 0.1650 2.6604 -1.1976
H 0.0052 1.1714 -3.1953
H -1.0021 -1.7322 3.4001
C -0.1364 -1.0116 1.6119
C -0.0512 0.5512 -2.3085
C 0.0549 1.4557 -1.1089
C -0.1294 -1.5464 2.7938
H 0.1036 1.4982 0.9067
N 0.0231 0.8585 0.1321

Structure: CC(=O)NC=C=CBr

17
C6H6F3NO
N 1.1112 -0.1806 -1.0935
H 1.6037 -2.9593 -1.7429
H 1.8772 -3.1986 -0.0156
F -2.5209 2.9714 1.9307
H 1.9269 -0.0724 -1.6667
C 1.8880 -2.4651 -0.8144
C 0.8747 -1.3955 -0.4971
O -0.0971 -1.5766 0.2030
H -2.8888 1.0678 0.0872
C -1.8927 1.2708 0.4573
F -0.5877 2.0731 2.2481
F -2.3818 0.9806 2.7283
H 0.5747 1.7858 -1.5409
C -1.8312 1.8223 1.8449
C -0.8171 1.0127 -0.2344
H 2.8920 -2.0610 -0.9307
C 0.2691 0.9245 -0.9633

Structure: CC(=O)NC=C=CC(F)(F)F

18
C6H9NO2
H -0.4342 -2.6061 -0.2594
O 0.1708 2.3564 -1.0589
H 2.2502 -2.1620 1.5117
H 0.6380 1.5743 -0.7299
H 1.5381 -3.2952 0.3497
C -1.6104 1.6227 0.4304
H 2.8397 -2.1909 -0.1439
H -1.9275 -1.1120 -1.4278
C -0.7369 2.7481 -0.0691
C -1.3217 -0.7549 -0.6065
C 0.9856 -1.1997 0.1113
N -0.2725 -1.6172 -0.2098
C 1.9521 -2.2972 0.4744
H -1.3621 3.5345 -0.4936
O 1.3244 -0.0284 0.1170
H -2.2761 1.8366 1.2592
C -1.5326 0.4148 -0.0562
H -0.2248 3.1761 0.8014

Structure: CC(=O)NC=C=CCO